Calculated geometry (isolated molecules, Å, at the energy minimum):

26
C8H14O3S
H 1.4088 1.8575 0.8320
C 0.8967 -0.6785 1.2760
H 0.8492 -1.6212 -0.6421
H -1.3358 0.4260 -2.7350
O 0.3714 1.9889 -2.5033
H 0.5072 0.5789 3.0798
C 0.0873 -0.1867 2.4447
S 0.9070 1.2387 -1.4001
O 2.1189 0.4881 -1.5747
H -1.0285 0.7399 -0.1823
H -0.9847 -0.1362 2.3146
H -0.6700 -1.6774 0.2523
H 1.9531 3.0335 -0.4015
H 0.0613 -2.4065 2.3829
C -2.5357 -0.8833 -1.6096
H 0.2283 2.9597 0.0523
C 1.1415 2.3862 -0.0767
H -0.6469 -1.1659 -2.5371
H -3.1141 -1.3513 -2.4241
C 0.1838 -1.0440 0.0020
C -1.1779 -0.3721 -2.0047
H 1.8841 -0.2555 1.1499
C -0.3782 0.1242 -0.8087
O -3.0058 -0.7889 -0.5013
H 1.5631 -1.7008 3.1331
C 0.7159 -1.5532 2.4818

Structure: CS(=O)(=O)[C@@H](CC=O)CC1CC1

15
C3H5F3O4
O -0.5525 -0.8534 -1.0947
H 0.1084 -0.5555 -1.7325
F 1.7340 -1.8196 0.1778
C -0.4961 1.5058 -0.6397
C 0.9915 -1.2443 1.1246
O 0.6204 1.5970 -1.4991
H 1.4108 1.6076 -0.9534
O 0.5602 -0.0229 0.7764
O -1.7594 -0.0338 0.6095
F -0.0075 -2.0896 1.4089
H -1.3831 1.7030 -1.2341
H -1.9212 -0.9700 0.7612
F 1.7469 -1.1248 2.2055
C -0.6058 0.0927 -0.1016
H -0.4466 2.2079 0.1911

Structure: OCC(O)(O)OC(F)(F)F

13
C3H7ClOSi
C -0.3575 -0.4976 -0.0838
H 1.3831 2.1843 0.7372
Si -1.6178 -1.4197 0.9684
C 1.5525 1.2320 -1.1392
O 0.1363 0.5961 0.6895
H -2.1302 -2.5479 0.1667
H -2.7252 -0.5160 1.3231
Cl 2.7357 2.3410 -1.7339
C 1.0605 1.3810 0.0919
H 0.4695 -1.1557 -0.3704
H -0.8151 -0.1256 -1.0066
H 1.2770 0.4563 -1.8316
H -0.9689 -1.9282 2.1886

Structure: [SiH3]CO/C=C/Cl

13
C3H7ClOSi
H 3.2215 -1.2243 0.6364
H -1.8641 -0.6239 0.7890
C 0.5855 -0.5674 0.5280
H 2.7498 1.0284 -0.0885
Cl -2.1869 2.2431 -1.4928
H 2.3432 -0.8318 -1.5753
C -1.5937 0.1681 0.1005
H -3.5722 0.8376 -0.1380
H 0.5606 -0.2900 1.5862
C -2.5363 0.9650 -0.3991
Si 2.3234 -0.3782 -0.1742
O -0.2873 0.2818 -0.2224
H 0.2564 -1.6084 0.4503

Structure: [SiH3]CO/C=C\Cl

27
C9H14O3S
H 1.8802 1.5908 -4.1312
H 1.4785 -0.0680 0.3178
H 1.2951 -2.0735 1.8166
H 0.3413 3.2914 0.6690
H -0.7028 1.8779 0.8361
H -0.2265 -2.0927 2.7072
O 0.2854 -0.2747 1.9872
S 1.8471 2.3506 -1.8148
H -0.0399 -1.6457 -0.3117
H 2.3131 0.0608 1.9013
C 0.0928 0.9418 -3.0265
C 0.4616 1.8553 -0.9213
H -0.3546 -3.2027 0.4501
C -0.3830 1.1082 -1.6965
O 1.2993 1.6846 1.3700
C 0.2836 2.2164 0.5169
H -2.3974 -2.3131 1.5096
O -2.2243 -0.4139 0.7015
C 1.2936 1.5598 -3.2288
C 0.2694 -1.6930 1.8220
H -1.5840 -0.0440 1.3199
H -0.4277 0.3889 -3.7931
C 1.4082 0.3102 1.3447
C -0.4764 -2.1229 0.5682
H -1.3019 0.6919 -1.3081
C -1.9610 -1.8061 0.6410
H -2.4699 -2.1782 -0.2471

Structure: OCCCOCOCc1cccs1

31
C11H15NO3S
N 0.6900 2.6603 0.8692
C 1.2003 -2.0873 0.8288
C -2.5392 -1.8472 0.1530
C 1.5447 2.3193 -0.2515
C 1.4721 -0.8408 1.3842
H -2.5892 -0.3014 -1.3669
C -0.0962 -2.4149 0.4499
H 1.9992 -2.8035 0.6979
C 0.7797 1.6254 -1.3681
H 0.9969 0.7613 -3.3068
H -0.2978 -3.3858 0.0154
H 1.9710 0.0113 -2.0252
H -2.7009 -2.9239 0.2175
H 2.4675 -0.5642 1.6997
O -0.4310 1.6375 -1.3830
H -0.2736 2.7928 0.5785
C -2.7586 -1.3745 -1.2842
H -2.0624 -1.8711 -1.9600
C 1.6037 0.9570 -2.4286
H -3.7723 -1.5944 -1.6160
C -0.8791 -0.2764 1.1944
O 2.1007 1.6785 2.6397
H -1.6766 0.4385 1.3510
H 2.4717 1.5613 -2.6895
O -0.3366 2.0776 3.0080
H -3.2678 -1.3732 0.8114
S 0.7503 1.6737 2.1808
C 0.4222 0.0537 1.5596
H 1.9861 3.2264 -0.6735
C -1.1517 -1.5173 0.6275
H 2.3767 1.7013 0.0868

Structure: CCc1cccc(S(=O)(=O)NCC(C)=O)c1